## Conformers, computed (gas phase, atoms numbered as in the SMILES, hydrogens last, machine-learned potential, ±0.1 kcal/mol)

### CC(=O)[C@]1(C(F)(F)F)[C@H]2C[C@@H](N)CC[C@H]2C[C@@]1(F)N(C)C

conformer: shape | relative energy (kcal/mol)
1: C1-C2-C4-C5 157°; C2-C4-C5-F6 -54°; C10-C11-N12-H29 61°; C16-C17-N19-C20 -44° | 0.00
2: C1-C2-C4-C5 157°; C2-C4-C5-F6 -172°; C10-C11-N12-H29 -67°; C16-C17-N19-C20 -174° | 0.10
3: C1-C2-C4-C5 142°; C2-C4-C5-F6 55°; C10-C11-N12-H29 -179°; C16-C17-N19-C20 -160°; C4 on C9 equatorial; N12 on C11 equatorial; C16 on C15 axial | 0.72
4: C1-C2-C4-C5 -178°; C2-C4-C5-F6 -177°; C10-C11-N12-H29 63°; C16-C17-N19-C20 -173° | 1.00
5: C1-C2-C4-C5 -60°; C2-C4-C5-F6 66°; C10-C11-N12-H29 60°; C16-C17-N19-C20 -94° | 2.95

### CC(=O)[C@]1(C(F)(F)F)N[C@]2([Si](C)(C)C)NSC[C@H]2[C@H]1C

1: C1-C2-C4-C5 95°; C2-C4-C5-F6 -172°; N9-C10-Si11-C12 13° | 0.00
2: C1-C2-C4-C5 -43°; C2-C4-C5-F6 69°; N9-C10-Si11-C12 13° | 2.46
3: C1-C2-C4-C5 96°; C2-C4-C5-F6 -57°; N9-C10-Si11-C12 -149° | 2.58
4: C1-C2-C4-C5 102°; C2-C4-C5-F6 69°; N9-C10-Si11-C12 134° | 4.04
5: C1-C2-C4-C5 -56°; C2-C4-C5-F6 69°; N9-C10-Si11-C12 143°; hydrogen bond N9-H···O3 2.05 Å | 5.00

### CC(=O)[C@]1(C(F)(F)F)N[C@@]2([Si](C)(C)C)NSC[C@H]2[C@H]1C

1: C1-C2-C4-C5 -60°; C2-C4-C5-F6 -56°; N9-C10-Si11-C12 -72°; hydrogen bond N9-H···O3 2.07 Å | 0.00
2: C1-C2-C4-C5 89°; C2-C4-C5-F6 -63°; N9-C10-Si11-C12 -69° | 3.30
3: C1-C2-C4-C5 61°; C2-C4-C5-F6 47°; N9-C10-Si11-C12 -62° | 7.47
4: C1-C2-C4-C5 -55°; C2-C4-C5-F6 67°; N9-C10-Si11-C12 -177°; hydrogen bond N9-H···O3 2.09 Å | 8.46

### CC(=O)[C@]1(C(F)(F)F)NC[C@]2(F)S[C@@](C=O)(CN)[C@H](N)[C@@H]21

1: C1-C2-C4-C5 104°; C2-C4-C5-F6 -61°; S13-C14-C15-O16 12°; S13-C14-C17-N18 177°; C14-C17-N18-H31 93° | 0.00
2: C1-C2-C4-C5 103°; C2-C4-C5-F6 61°; S13-C14-C15-O16 -150°; S13-C14-C17-N18 62°; C14-C17-N18-H31 174° | 0.02
3: C1-C2-C4-C5 110°; C2-C4-C5-F6 -174°; S13-C14-C15-O16 -156°; S13-C14-C17-N18 -62°; C14-C17-N18-H31 76° | 0.10
4: C1-C2-C4-C5 -75°; C2-C4-C5-F6 59°; S13-C14-C15-O16 -119°; S13-C14-C17-N18 -178°; C14-C17-N18-H31 160°; hydrogen bond N20-H···O16 2.16 Å | 0.66
5: C1-C2-C4-C5 107°; C2-C4-C5-F6 -55°; S13-C14-C15-O16 -146°; S13-C14-C17-N18 56°; C14-C17-N18-H31 176°; hydrogen bond N20-H···O16 2.20 Å; hydrogen bond N20-H···O3 2.23 Å | 3.14